Computed deprotonation enthalpy by substituent (isolated molecules, 298.15 K, from a machine-learned potential, ±0.03 eV)

substituent: molecule | product | deprotonation enthalpy (eV)
hydroxymethyl: C=CC(N)C(=O)NCCO | C=CC([NH-])C(=O)NCCO | 15.932
chloro: C=CC(N)C(=O)NCCl | C=CC([NH-])C(=O)NCCl | 16.044
acetyl: C=CC(N)C(=O)NCC(C)=O | C=CC([NH-])C(=O)NCC(C)=O | 16.047
formyl: C=CC(N)C(=O)NCC=O | C=CC([NH-])C(=O)NCC=O | 16.098
fluoro: C=CC(N)C(=O)NCF | C=CC([NH-])C(=O)NCF | 16.114
methylthio: C=CC(N)C(=O)NCSC | C=CC([NH-])C(=O)NCSC | 16.137
aminomethyl: C=CC(N)C(=O)NCCN | C=CC([NH-])C(=O)NCCN | 16.151
mercapto: C=CC(N)C(=O)NCS | C=CC([NH-])C(=O)NCS | 16.153
methoxy: C=CC(N)C(=O)NCOC | C=CC([NH-])C(=O)NCOC | 16.158
phenyl: C=CC(N)C(=O)NCc1ccccc1 | C=CC([NH-])C(=O)NCc1ccccc1 | 16.162
acetoxy: C=CC(N)C(=O)NCOC(C)=O | C=CC([NH-])C(=O)NCOC(C)=O | 16.178
hydroxy: C=CC(N)C(=O)NCO | C=CC([NH-])C(=O)NCO | 16.185
amino: C=CC(N)C(=O)NCN | C=CC([NH-])C(=O)NCN | 16.192
tert-butyl: C=CC(N)C(=O)NCC(C)(C)C | C=CC([NH-])C(=O)NCC(C)(C)C | 16.209
ethynyl: C#CCNC(=O)C(N)C=C | C#CCNC(=O)C([NH-])C=C | 16.212
benzyl: C=CC(N)C(=O)NCCc1ccccc1 | C=CC([NH-])C(=O)NCCc1ccccc1 | 16.219
dimethylamino: C=CC(N)C(=O)NCN(C)C | C=CC([NH-])C(=O)NCN(C)C | 16.222
methoxycarbonyl: C=CC(N)C(=O)NCC(=O)OC | C=CC([NH-])C(=O)NCC(=O)OC | 16.255
isopropyl: C=CC(N)C(=O)NCC(C)C | C=CC([NH-])C(=O)NCC(C)C | 16.267
2-oxopropyl: C=CC(N)C(=O)NCCC(C)=O | C=CC([NH-])C(=O)NCCC(C)=O | 16.272
vinyl: C=CCNC(=O)C(N)C=C | C=CCNC(=O)C([NH-])C=C | 16.280
cyclopropyl: C=CC(N)C(=O)NCC1CC1 | C=CC([NH-])C(=O)NCC1CC1 | 16.298
ethyl: C=CC(N)C(=O)NCCC | C=CC([NH-])C(=O)NCCC | 16.304
methyl: C=CC(N)C(=O)NCC | C=CC([NH-])C(=O)NCC | 16.308
H: C=CC(N)C(=O)NC | C=CC([NH-])C(=O)NC | 16.316